# Computed bond strengths (isolated molecules, 298.15 K, from a machine-learned potential, ±2 kJ/mol)

## CCc1ccnc(B(O)O)n1

bond: radicals formed; bond dissociation enthalpy (kJ/mol)
- B-O: CCc1ccnc([B]O)n1 + hydroxyl radical ([OH]); 643
- O-H: CCc1ccnc(B([O])O)n1 + hydrogen atom ([H]); 496
- C-B: CCc1ccn[c]n1 + O[B]O; 482
- C-H: CCc1[c]cnc(B(O)O)n1 + hydrogen atom ([H]); 477
- C-H: CCc1c[c]nc(B(O)O)n1 + hydrogen atom ([H]); 447
- C-H: [CH2]Cc1ccnc(B(O)O)n1 + hydrogen atom ([H]); 427
- C-C: ethyl radical ([CH2]C) + OB(O)c1n[c]ccn1; 417
- C-H: C[CH]c1ccnc(B(O)O)n1 + hydrogen atom ([H]); 373
- C-C: methyl radical ([CH3]) + [CH2]c1ccnc(B(O)O)n1; 336

## CCc1ccnc(Br)n1

- C-H: CCc1[c]cnc(Br)n1 + hydrogen atom ([H]); 481
- C-H: CCc1c[c]nc(Br)n1 + hydrogen atom ([H]); 450
- C-H: [CH2]Cc1ccnc(Br)n1 + hydrogen atom ([H]); 427
- C-C: ethyl radical ([CH2]C) + Brc1n[c]ccn1; 421
- C-H: C[CH]c1ccnc(Br)n1 + hydrogen atom ([H]); 367
- C-C: methyl radical ([CH3]) + [CH2]c1ccnc(Br)n1; 336
- C-Br: CCc1ccn[c]n1 + bromine atom ([Br]); 325